Conformers (calculated, isolated molecules, atoms numbered as in the SMILES, hydrogens last, ±0.4 kJ/mol)

**C(=N/[C@@H]1CCC[C@@H]2CS[C@@H]21)/C1CCCC1**

conformer: shape | energy above the lowest (kJ/mol)
1: C1-N2-C3-C4 -92°; N2-C1-C11-C12 134° | 0.0
2: C1-N2-C3-C4 -86°; N2-C1-C11-C12 -124° | 0.5
3: C1-N2-C3-C4 -159°; N2-C1-C11-C12 108° | 3.1

**C(=N/[C@@H]1CCC[C@@H]2CS[C@H]21)/C1CCCC1**

1: C1-N2-C3-C4 -153°; N2-C1-C11-C12 -125°; N2 on C3 equatorial; C8 on C7 equatorial; S9 on C10 equatorial | 0.0
2: C1-N2-C3-C4 -153°; N2-C1-C11-C12 -124°; N2 on C3 equatorial; C8 on C7 equatorial; S9 on C10 equatorial | 0.3
3: C1-N2-C3-C4 -154°; N2-C1-C11-C12 118°; N2 on C3 equatorial; C8 on C7 equatorial; S9 on C10 equatorial | 0.4
4: C1-N2-C3-C4 -145°; N2-C1-C11-C12 86°; N2 on C3 equatorial; C8 on C7 equatorial; S9 on C10 equatorial | 6.4

**C(=N/[C@@H]1CCC[C@H]2CS[C@@H]21)/C1CCCC1**

1: C1-N2-C3-C4 -158°; N2-C1-C11-C12 106°; N2 on C3 axial; C8 on C7 equatorial; S9 on C10 equatorial | 0.0
2: C1-N2-C3-C4 -158°; N2-C1-C11-C12 111°; N2 on C3 axial; C8 on C7 equatorial; S9 on C10 equatorial | 0.3
3: C1-N2-C3-C4 -135°; N2-C1-C11-C12 153°; N2 on C3 axial; C8 on C7 equatorial; S9 on C10 equatorial | 4.7